Geometry (calculated, isolated molecules, Å, at the energy minimum)

NC(=O)c1cccc(N)c1, C7H8N2O

Rotational constants (GHz): 2.646, 0.953, 0.711

18
NC(=O)c1cccc(N)c1
H 3.6210 1.1572 1.4679
C 0.1342 1.3755 -0.2291
H 0.5039 -1.9317 0.3869
C 2.1537 0.0815 0.5994
H -1.5147 -3.0364 -0.3584
C 0.0074 -1.0143 0.1006
C -1.9186 0.1902 -0.6847
N 2.7133 1.2447 1.0467
H -2.9522 0.1996 -1.0058
C -1.1910 1.3706 -0.6490
H 2.1235 1.9897 1.3654
O 2.7825 -0.9589 0.5507
C -1.3237 -1.0183 -0.3116
H -1.6608 2.2933 -0.9590
H -2.8417 -2.2135 -0.9345
C 0.7295 0.1726 0.1493
N -2.0663 -2.1975 -0.2937
H 0.7000 2.2957 -0.2411

CC(C)CC(C)(C)c1ccccc1, C13H20

Rotational constants (GHz): 1.163, 0.570, 0.495

33
CC(C)CC(C)(C)c1ccccc1
H 0.4766 1.8859 3.7888
H -1.0834 -0.8508 -2.1319
H 1.8744 0.4993 -3.7540
H 1.7861 -2.0958 2.9294
C -2.2650 -1.2028 0.1004
H -2.8457 -0.9699 0.9932
H -1.1471 2.0069 -0.4927
C 0.4404 -1.2169 1.5158
H 1.4004 1.3941 -0.1877
H -2.9411 -1.2316 -0.7557
C -0.2913 1.0073 1.9911
H -2.5686 1.4349 0.3851
C 1.2291 -0.1017 3.5013
C -0.3176 -0.1010 1.1445
H 0.1889 -1.5001 -1.1272
H 1.7781 -1.0972 -3.0127
H 0.4395 -2.0996 0.8906
H 0.0701 1.3119 -2.2718
C 1.7564 0.8310 -1.0481
C -1.1701 -0.1479 -0.1210
C 1.2047 -0.1993 -3.2524
H -2.4118 1.1168 -1.3405
H 1.8235 -0.1006 4.4038
C 1.2065 -1.2197 2.6734
H -0.8629 1.8904 1.7471
H 2.4772 1.4496 -1.5841
H 2.2828 -0.0470 -0.6686
C 0.4741 1.0098 3.1551
C -0.3564 -0.5802 -1.3590
C 0.6250 0.4153 -1.9819
C -1.8579 1.1861 -0.4033
H -1.8345 -2.1960 0.2273
H 0.4194 -0.4810 -3.9543